# Computed geometry and vibrations (gas phase, Å, at the energy minimum)

## CO[C@H]1N(C#N)[C@@]1(/C=N/O)CO[C@H]1NC[C@H]2[C@@H]1CC[C@@H]2C(C)(C)C, C17H28N4O3

Vibrational wavenumbers, cm⁻¹: 10, 18, 23, 45, 58, 65, 76, 87, 106, 110, 131, 142, 159, 169, 202, 207, 214, 230, 233, 249, 262, 274, 284, 300, 315, 323, 330, 360, 371, 378, 406, 420, 432, 440, 497, 509, 522, 548, 557, 570, 594, 630, 647, 674, 691, 770, 782, 813, 832, 858, 886, 905, 910, 946, 949, 950, 958, 959, 968, 987, 998, 1008, 1013, 1016, 1031, 1034, 1039, 1054, 1065, 1080, 1111, 1119, 1126, 1142, 1145, 1154, 1174, 1186, 1195, 1213, 1218, 1245, 1245, 1259, 1262, 1263, 1268, 1288, 1296, 1307, 1311, 1315, 1320, 1334, 1341, 1356, 1368, 1391, 1393, 1402, 1404, 1409, 1419, 1430, 1448, 1462, 1466, 1486, 1490, 1491, 1497, 1502, 1505, 1507, 1513, 1514, 1516, 1517, 1523, 1539, 1690, 2270, 2981, 2994, 3005, 3022, 3025, 3025, 3032, 3033, 3048, 3051, 3064, 3067, 3085, 3096, 3097, 3098, 3099, 3102, 3103, 3106, 3108, 3112, 3114, 3140, 3165, 3167, 3598, 3839
Zero-point energy: 280.8 kcal/mol
Entropy at 298.15 K (vibrations below 60 cm^-1 counted as 60): 705.3 J/(mol K)
Rotational constants (GHz): 0.394, 0.115, 0.109

52
CO[C@H]1N(C#N)[C@@]1(/C=N/O)CO[C@H]1NC[C@H]2[C@@H]1CC[C@@H]2C(C)(C)C C17H28N4O3
H 0.451 1.778 0.038
H -0.908 -0.354 -0.726
H 1.574 0.396 0.091
C -2.184 -2.045 -0.111
C 1.258 1.314 0.601
C -1.456 -0.707 0.147
H -2.264 -4.716 -0.907
C -2.565 -1.702 -2.557
H -2.102 -1.561 2.680
O 2.051 2.865 -1.662
H -3.747 -3.873 -1.365
H -3.629 -1.548 -2.370
C -1.964 -2.645 -1.514
O 0.864 1.048 1.929
C -2.687 -3.989 -1.600
N 4.715 1.923 1.213
H 1.429 3.797 -3.345
H -3.262 -1.869 -0.029
H -0.376 -3.269 -2.835
N 2.011 3.706 0.604
H 3.781 3.404 -0.634
C 2.429 2.253 0.664
H -0.929 -3.601 0.751
C -0.525 -0.927 1.350
H -2.783 1.006 -0.164
H 6.447 1.650 1.824
H -2.560 -3.607 1.401
C -1.257 -2.006 2.148
C -2.357 0.421 0.653
H -1.902 1.869 2.098
H -2.608 -4.401 -2.607
C -1.754 -2.957 1.062
C 2.757 3.065 -0.513
H -0.517 0.326 3.134
C 1.986 4.049 -2.449
C -0.416 0.429 2.052
C 3.506 1.881 1.612
H -0.621 -2.489 2.889
H 0.461 -1.293 1.059
H -0.012 -3.553 -1.138
N -1.454 1.235 1.457
N 3.253 5.386 1.994
C -0.483 -2.855 -1.831
H 1.472 4.839 -1.903
O 5.584 1.543 2.231
H -3.188 0.004 1.234
H -2.455 -2.121 -3.558
H 3.239 1.581 2.619
H 0.075 -1.919 -1.800
C 2.708 4.586 1.353
H 2.989 4.384 -2.723
H -2.075 -0.728 -2.549

## CS(=O)(=O)c1cc(CN)co1, C6H9NO3S

Vibrational wavenumbers, cm⁻¹: 37, 66, 94, 121, 171, 211, 233, 270, 317, 332, 351, 413, 453, 507, 560, 624, 653, 702, 781, 808, 850, 879, 940, 975, 980, 984, 992, 1068, 1119, 1158, 1183, 1190, 1233, 1291, 1308, 1353, 1394, 1414, 1430, 1460, 1464, 1517, 1543, 1644, 1661, 2998, 3060, 3071, 3166, 3178, 3276, 3280, 3505, 3595
Zero-point energy: 97.0 kcal/mol
Entropy at 298.15 K (vibrations below 60 cm^-1 counted as 60): 438.5 J/(mol K)
Rotational constants (GHz): 2.255, 0.537, 0.492

20
CS(=O)(=O)c1cc(CN)co1 C6H9NO3S
H 0.159 1.786 0.128
H 3.749 -0.981 -1.989
C -1.359 -1.107 -0.068
C -0.204 0.795 -0.081
H -2.100 1.628 3.346
S 1.689 0.072 -2.045
H 3.136 -0.657 -0.339
H -2.973 -0.108 1.816
C 0.322 -0.082 -0.971
N -1.483 1.196 2.672
H -1.000 0.444 3.147
C -1.323 0.123 0.510
C -2.249 0.669 1.544
C 2.883 -1.014 -1.332
H -2.013 -1.952 0.054
O 2.149 1.418 -1.900
H -2.816 1.497 1.118
O -0.365 -1.255 -0.981
H 2.466 -2.017 -1.304
O 1.331 -0.455 -3.324

## CC[C@H]1S[C@H](CN)Sc2cccc(NO)c21, C11H16N2OS2

Vibrational wavenumbers, cm⁻¹: 24, 63, 75, 84, 124, 128, 166, 187, 198, 218, 239, 270, 273, 300, 311, 344, 349, 356, 378, 398, 429, 493, 544, 550, 565, 626, 661, 696, 731, 755, 767, 783, 795, 822, 860, 886, 909, 925, 927, 945, 969, 990, 1044, 1058, 1091, 1109, 1114, 1126, 1162, 1170, 1184, 1229, 1230, 1261, 1267, 1281, 1302, 1321, 1359, 1369, 1383, 1386, 1398, 1409, 1462, 1486, 1490, 1501, 1507, 1510, 1518, 1622, 1636, 1665, 3021, 3033, 3051, 3058, 3059, 3086, 3087, 3117, 3119, 3188, 3203, 3238, 3489, 3518, 3573, 3825
Zero-point energy: 165.0 kcal/mol
Entropy at 298.15 K (vibrations below 60 cm^-1 counted as 60): 534.4 J/(mol K)
Rotational constants (GHz): 0.610, 0.366, 0.306

32
CC[C@H]1S[C@H](CN)Sc2cccc(NO)c21 C11H16N2OS2
H 3.754 -1.093 1.931
C -0.892 1.468 -0.595
O -2.397 3.247 -0.263
H -1.007 0.468 1.806
H 1.459 -0.417 -3.017
C 0.794 0.114 -2.351
C -2.957 -1.098 0.727
N -1.709 2.160 0.340
N 3.559 0.105 0.250
S 0.966 -0.640 2.069
H 0.410 1.725 -3.707
C -0.590 -0.322 1.177
H -3.626 -1.956 0.710
C 3.381 -1.171 0.907
H 3.992 -1.916 0.396
H -2.937 -0.675 -0.278
C -0.322 0.249 -0.192
C 1.941 -1.709 0.970
H 3.266 0.037 -0.717
H -1.087 2.928 -2.143
H -3.394 -0.362 1.407
C 0.525 -0.411 -1.087
C 0.210 1.313 -2.728
H -1.600 -1.903 2.199
H 1.952 -2.713 1.398
H -2.078 4.003 0.236
H -1.173 -2.295 0.543
H -2.444 1.551 0.679
C -1.562 -1.506 1.184
H 2.961 0.798 0.686
C -0.628 1.996 -1.855
S 1.234 -1.975 -0.681

## CC[C@H]1S[C@@H](CN)Sc2cccc(NO)c21, C11H16N2OS2

Vibrational wavenumbers, cm⁻¹: 22, 59, 77, 89, 109, 130, 166, 183, 210, 221, 230, 237, 274, 298, 311, 318, 341, 347, 387, 404, 419, 492, 540, 553, 561, 628, 662, 700, 734, 744, 766, 783, 795, 823, 860, 877, 911, 922, 934, 947, 965, 991, 1045, 1058, 1090, 1108, 1111, 1127, 1164, 1184, 1187, 1225, 1239, 1255, 1267, 1281, 1301, 1321, 1360, 1368, 1382, 1386, 1401, 1409, 1461, 1489, 1491, 1499, 1506, 1510, 1518, 1621, 1636, 1672, 3021, 3042, 3055, 3059, 3066, 3086, 3091, 3115, 3116, 3190, 3206, 3238, 3495, 3522, 3580, 3827
Zero-point energy: 165.0 kcal/mol
Entropy at 298.15 K (vibrations below 60 cm^-1 counted as 60): 537.2 J/(mol K)
Rotational constants (GHz): 0.723, 0.319, 0.268

32
CC[C@H]1S[C@@H](CN)Sc2cccc(NO)c21 C11H16N2OS2
C 0.136 1.801 2.072
C 3.579 0.560 -1.548
N 3.128 0.901 -2.882
H -2.071 -0.267 3.601
O -2.837 -2.117 2.455
C -1.204 -0.610 1.679
C 0.325 1.073 0.899
H -0.652 -0.844 -2.690
H -0.556 0.740 -1.944
C -2.420 -0.290 -1.589
H -2.704 0.252 -0.686
H -2.928 0.181 -2.429
S 1.593 -1.247 -1.006
H 2.956 0.064 0.458
C -0.159 -0.902 -0.610
H -0.533 -1.917 -0.463
H 0.680 2.724 2.217
C -0.338 -0.138 0.677
S 1.436 1.710 -0.316
H 2.595 1.760 -2.867
C 2.489 0.254 -0.508
N -1.841 -1.864 1.473
H 4.226 -0.316 -1.612
H -0.884 1.877 3.952
C -0.730 1.318 3.040
H 4.188 1.380 -1.162
H -2.346 -1.858 0.596
H -2.801 -1.312 -1.515
C -0.911 -0.278 -1.794
H 2.504 0.178 -3.220
H -2.524 -2.925 2.869
C -1.395 0.113 2.853

## O=CC[C@H](C(=O)O)[N+](=O)[O-], C4H5NO5

Vibrational wavenumbers, cm⁻¹: 23, 67, 94, 138, 154, 180, 256, 270, 410, 462, 532, 627, 634, 696, 722, 746, 817, 905, 938, 977, 1069, 1128, 1177, 1241, 1276, 1319, 1374, 1402, 1417, 1440, 1452, 1619, 1781, 1837, 2972, 3057, 3109, 3143, 3769
Zero-point energy: 64.7 kcal/mol
Entropy at 298.15 K (vibrations below 60 cm^-1 counted as 60): 412.6 J/(mol K)
Rotational constants (GHz): 1.796, 1.189, 0.867

15
O=CC[C@H](C(=O)O)[N+](=O)[O-] C4H5NO5
H 0.425 1.370 0.126
N 1.825 -0.086 -0.379
H -0.771 0.682 -3.016
C -0.059 -0.482 1.129
O 2.021 -0.848 -1.310
C -1.374 0.049 1.635
C -0.453 0.022 -1.300
O 2.676 0.367 0.367
O -1.906 1.032 1.183
H -0.175 -1.538 0.881
C 0.404 0.303 -0.078
O -0.227 0.927 -2.257
H 0.677 -0.402 1.932
H -1.827 -0.512 2.467
O -1.236 -0.881 -1.380

## CS[C@H]1CCCC[C@@H]1C(C)C, C10H20S

Vibrational wavenumbers, cm⁻¹: 48, 79, 86, 144, 168, 188, 230, 234, 245, 261, 275, 329, 348, 364, 423, 439, 459, 513, 575, 719, 761, 791, 836, 865, 886, 917, 930, 954, 968, 974, 977, 982, 1032, 1048, 1074, 1088, 1104, 1121, 1165, 1184, 1221, 1234, 1248, 1270, 1307, 1315, 1328, 1346, 1356, 1369, 1370, 1380, 1389, 1391, 1398, 1408, 1423, 1478, 1488, 1490, 1492, 1493, 1496, 1504, 1507, 1516, 1517, 2987, 3016, 3019, 3023, 3025, 3027, 3032, 3036, 3041, 3044, 3074, 3077, 3084, 3089, 3101, 3104, 3108, 3114, 3127, 3142
Zero-point energy: 178.4 kcal/mol
Entropy at 298.15 K (vibrations below 60 cm^-1 counted as 60): 463.0 J/(mol K)
Rotational constants (GHz): 0.934, 0.928, 0.580

31
CS[C@H]1CCCC[C@@H]1C(C)C C10H20S
C -0.589 0.958 -0.496
C -2.024 0.999 0.029
H 3.487 0.657 -0.609
H 3.193 -1.852 -0.597
H -1.311 -0.186 3.198
H 1.611 -2.551 -0.253
S -0.540 1.127 -2.306
C 2.503 0.796 -0.162
H 2.644 0.896 0.915
C -2.060 1.001 1.553
H -0.371 -1.152 -0.260
H -2.565 0.123 -0.340
C 0.177 -0.255 0.055
H -1.256 -0.418 -3.923
C -1.308 -0.200 2.108
H -2.176 -0.656 -2.433
H -3.093 1.008 1.904
H 0.651 -1.087 1.992
H -2.526 1.879 -0.374
C 1.605 -0.390 -0.500
H 2.099 1.732 -0.546
H 2.496 -1.688 1.007
H 0.646 0.668 1.950
H -0.081 1.870 -0.164
C -1.184 -0.468 -2.839
C 0.124 -0.223 1.587
H -1.819 -1.117 1.799
H -1.593 1.920 1.922
C 2.259 -1.695 -0.058
H 1.512 -0.420 -1.588
H -0.513 -1.281 -2.569